Bond strengths of N#CCCCc1ccc([N+](=O)[O-])cc1 (computed, gas phase, 298.15 K, machine-learned potential, ±0.6 kcal/mol)

{"bond": "C-C", "radicals_formed": "[C]#N + [CH2]CCc1ccc([N+](=O)[O-])cc1", "bond_dissociation_enthalpy_kcal_per_mol": 121.8}
{"bond": "C-H", "radicals_formed": "N#CCCCc1c[c]c([N+](=O)[O-])cc1 + hydrogen atom, [H]", "bond_dissociation_enthalpy_kcal_per_mol": 115.6}
{"bond": "C-H", "radicals_formed": "N#CCCCc1[c]cc([N+](=O)[O-])cc1 + hydrogen atom, [H]", "bond_dissociation_enthalpy_kcal_per_mol": 114.1}
{"bond": "C-C", "radicals_formed": "[CH2]CCC#N + O=[N+]([O-])c1cc[c]cc1", "bond_dissociation_enthalpy_kcal_per_mol": 104.7}
{"bond": "C-H", "radicals_formed": "N#CC[CH]Cc1ccc([N+](=O)[O-])cc1 + hydrogen atom, [H]", "bond_dissociation_enthalpy_kcal_per_mol": 100.7}
{"bond": "C-H", "radicals_formed": "N#C[CH]CCc1ccc([N+](=O)[O-])cc1 + hydrogen atom, [H]", "bond_dissociation_enthalpy_kcal_per_mol": 93.5}
{"bond": "C-H", "radicals_formed": "N#CCC[CH]c1ccc([N+](=O)[O-])cc1 + hydrogen atom, [H]", "bond_dissociation_enthalpy_kcal_per_mol": 89.1}
{"bond": "C-C", "radicals_formed": "[CH2]C#N + [CH2]Cc1ccc([N+](=O)[O-])cc1", "bond_dissociation_enthalpy_kcal_per_mol": 84.4}
{"bond": "C-C", "radicals_formed": "[CH2]CC#N + [CH2]c1ccc([N+](=O)[O-])cc1", "bond_dissociation_enthalpy_kcal_per_mol": 78.9}
{"bond": "C-N", "radicals_formed": "N#CCCCc1cc[c]cc1 + O=[N+][O-]", "bond_dissociation_enthalpy_kcal_per_mol": 73.8}